## Conformers (computed, isolated molecules, atoms numbered as in the SMILES, hydrogens last, from a machine-learned potential, ±0.1 kcal/mol)

### C#Cc1c(S(=O)(=O)N(CSC)c2ncsn2)ncn1C(F)(F)F

{"conformer": "1", "shape": "C3-C4-S5-O6 6°; C4-S5-N8-C9 120°; S5-N8-C9-S10 100°; N8-C9-S10-C11 -73°; S5-N8-C12-N13 5°", "delta_e_kcal_per_mol": 0.00}
{"conformer": "2", "shape": "C3-C4-S5-O6 6°; C4-S5-N8-C9 120°; S5-N8-C9-S10 101°; N8-C9-S10-C11 -71°; S5-N8-C12-N13 179°", "delta_e_kcal_per_mol": 0.14}
{"conformer": "3", "shape": "C3-C4-S5-O6 -149°; C4-S5-N8-C9 71°; S5-N8-C9-S10 154°; N8-C9-S10-C11 -62°; S5-N8-C12-N13 -91°", "delta_e_kcal_per_mol": 1.57}
{"conformer": "4", "shape": "C3-C4-S5-O6 8°; C4-S5-N8-C9 115°; S5-N8-C9-S10 79°; N8-C9-S10-C11 71°; S5-N8-C12-N13 7°", "delta_e_kcal_per_mol": 1.63}
{"conformer": "5", "shape": "C3-C4-S5-O6 -127°; C4-S5-N8-C9 112°; S5-N8-C9-S10 81°; N8-C9-S10-C11 70°; S5-N8-C12-N13 -177°", "delta_e_kcal_per_mol": 1.86}

### N#CC[C@@H](O)c1ccccc1

{"conformer": "1", "shape": "C2-C3-C4-O5 174°; C3-C4-O5-H15 173°; C3-C4-C6-C7 101°", "delta_e_kcal_per_mol": 0.00}
{"conformer": "2", "shape": "C2-C3-C4-O5 58°; C3-C4-O5-H15 -62°; C3-C4-C6-C7 91°", "delta_e_kcal_per_mol": 0.11}
{"conformer": "3", "shape": "C2-C3-C4-O5 -61°; C3-C4-O5-H15 74°; C3-C4-C6-C7 6°", "delta_e_kcal_per_mol": 1.39}